**Vibrations (computed, isolated molecules, harmonic)**

N#CC[C@H]1CC=CCC1, C8H11N:

Frequencies (harmonic, cm-1): 74, 100, 162, 206, 290, 370, 378, 397, 419, 508, 565, 663, 753, 809, 872, 897, 921, 947, 975, 986, 992, 1068, 1091, 1099, 1130, 1168, 1200, 1217, 1275, 1291, 1304, 1345, 1359, 1380, 1395, 1413, 1428, 1475, 1484, 1487, 1502, 1704, 2296, 3002, 3016, 3023, 3032, 3051, 3057, 3070, 3085, 3099, 3157, 3178
Zero-point energy: 455.6 kJ/mol
Entropy at 298.15 K (vibrations below 60 cm^-1 counted as 60): 378.2 J/(mol K)
Rotational constants (GHz): 3.678, 0.995, 0.826

O=S(=O)(c1ccccc1)c1ccccc1, C12H10O2S:

Frequencies (harmonic, cm-1): 19, 42, 46, 148, 173, 203, 245, 310, 320, 336, 405, 408, 437, 468, 488, 573, 603, 621, 622, 697, 703, 712, 740, 772, 775, 859, 864, 944, 950, 994, 997, 1013, 1014, 1015, 1017, 1044, 1046, 1096, 1100, 1100, 1134, 1176, 1177, 1194, 1195, 1200, 1321, 1330, 1343, 1345, 1381, 1478, 1483, 1515, 1516, 1630, 1634, 1636, 1637, 3187, 3188, 3197, 3198, 3205, 3206, 3212, 3213, 3216, 3216
Zero-point energy: 504.1 kJ/mol
Entropy at 298.15 K (vibrations below 60 cm^-1 counted as 60): 454.1 J/(mol K)
Rotational constants (GHz): 0.929, 0.396, 0.370

NC/C(=N\O)C1CCC1, C6H12N2O:

Frequencies (harmonic, cm-1): 58, 78, 127, 161, 227, 249, 288, 343, 386, 403, 435, 544, 633, 682, 776, 797, 861, 902, 917, 926, 940, 965, 977, 1039, 1054, 1104, 1136, 1165, 1203, 1233, 1246, 1259, 1262, 1278, 1284, 1362, 1376, 1394, 1435, 1485, 1491, 1493, 1519, 1663, 1701, 3036, 3057, 3062, 3069, 3082, 3113, 3118, 3129, 3144, 3504, 3590, 3850
Zero-point energy: 482.2 kJ/mol
Entropy at 298.15 K (vibrations below 60 cm^-1 counted as 60): 401.9 J/(mol K)
Rotational constants (GHz): 2.765, 1.088, 0.866